# Geometry and vibrations, calculated (isolated molecules, Å, at the energy minimum)

## C=CC[Si@](C)(CCl)c1ccoc1[C@H](SC)S(C)(=O)=O, C12H19ClO3S2Si

38
C=CC[Si@](C)(CCl)c1ccoc1[C@H](SC)S(C)(=O)=O
C 1.9756 -1.9372 -1.4972
C 0.9807 -1.5575 -2.3004
C -0.4237 -2.0697 -2.2073
Si -1.5573 -1.0887 -1.0746
C -3.1771 -1.9975 -0.8920
C -2.0048 0.5992 -1.7984
Cl -0.6691 1.4138 -2.6891
C -0.8086 -0.9520 0.6216
C -1.1903 -1.7789 1.7426
C -0.4496 -1.3810 2.8022
O 0.3770 -0.3644 2.4466
C 0.1536 -0.1233 1.1271
C 0.9117 0.9953 0.5172
S 2.7102 0.9871 0.6805
C 3.0235 0.9773 2.4591
S 0.1544 2.5747 1.0126
C 0.8918 3.7436 -0.0847
O -1.2433 2.4853 0.6929
O 0.5483 2.8928 2.3547
H 1.8226 -2.6754 -0.7196
H 2.9645 -1.5133 -1.5898
H 1.1726 -0.8052 -3.0554
H -0.8858 -2.1249 -3.1965
H -0.4215 -3.0851 -1.7989
H -3.8632 -1.4565 -0.2390
H -3.0231 -2.9907 -0.4680
H -3.6607 -2.1235 -1.8615
H -2.3154 1.2924 -1.0196
H -2.8120 0.4881 -2.5205
H -1.9298 -2.5605 1.7493
H -0.3904 -1.6965 3.8274
H 0.7498 0.9557 -0.5623
H 4.0903 1.1747 2.5449
H 2.4615 1.7623 2.9537
H 2.7933 0.0090 2.8884
H 0.6122 3.4882 -1.1034
H 0.4643 4.7021 0.2014
H 1.9677 3.7402 0.0559

Vibrational wavenumbers, cm⁻¹: 27, 43, 52, 68, 70, 78, 81, 89, 100, 114, 128, 154, 163, 170, 173, 180, 192, 203, 205, 220, 235, 247, 254, 299, 336, 338, 372, 401, 415, 431, 490, 532, 577, 619, 625, 671, 702, 706, 714, 732, 736, 748, 755, 766, 777, 802, 830, 846, 850, 872, 914, 921, 952, 975, 984, 992, 998, 1019, 1023, 1044, 1088, 1150, 1167, 1175, 1192, 1194, 1210, 1222, 1232, 1260, 1284, 1292, 1328, 1345, 1351, 1371, 1402, 1436, 1440, 1455, 1462, 1466, 1468, 1469, 1471, 1499, 1538, 1598, 1681, 3018, 3029, 3062, 3063, 3070, 3071, 3075, 3113, 3115, 3140, 3142, 3157, 3167, 3171, 3184, 3185, 3237, 3253, 3289
Zero-point energy: 770.4 kJ/mol
Entropy at 298.15 K (vibrations below 60 cm^-1 counted as 60): 677.8 J/(mol K)
Rotational constants (GHz): 0.351, 0.241, 0.216

## C=CC[Si@](C)(CCl)c1ccoc1[C@@H](SC)S(C)(=O)=O, C12H19ClO3S2Si

38
C=CC[Si@](C)(CCl)c1ccoc1[C@@H](SC)S(C)(=O)=O
C -4.4026 1.0228 -0.1695
C -3.6180 0.8892 -1.2406
C -2.1411 1.1248 -1.2457
Si -1.1663 -0.4794 -1.2137
C -1.6135 -1.5749 -2.6507
C -1.6184 -1.3608 0.3859
Cl -0.7471 -2.9276 0.5464
C 0.6449 -0.0666 -1.3189
C 1.2874 0.4272 -2.5163
C 2.5708 0.7085 -2.1966
O 2.8022 0.4343 -0.8854
C 1.6290 -0.0394 -0.3753
C 1.6522 -0.3754 1.0698
S 3.2496 -1.0459 1.5754
C 2.7268 -2.0305 2.9937
S 1.1286 1.0459 2.0708
C 2.3017 2.3072 1.6944
O 1.2603 0.6915 3.4546
O -0.1597 1.4510 1.5737
H -5.4605 0.8103 -0.2193
H -4.0019 1.3572 0.7790
H -4.0621 0.5538 -2.1724
H -1.8343 1.7033 -0.3713
H -1.8404 1.6866 -2.1349
H -1.3769 -1.0949 -3.6016
H -2.6804 -1.8033 -2.6465
H -1.0647 -2.5155 -2.6012
H -2.6813 -1.5945 0.3933
H -1.3982 -0.7655 1.2696
H 0.8405 0.5462 -3.4887
H 3.4115 1.0780 -2.7537
H 0.8787 -1.1156 1.2823
H 3.6161 -2.5601 3.3280
H 2.3504 -1.3946 3.7878
H 1.9743 -2.7536 2.6869
H 2.2090 2.5772 0.6467
H 2.0372 3.1444 2.3362
H 3.2965 1.9387 1.9276

Vibrational wavenumbers, cm⁻¹: 24, 36, 39, 54, 63, 75, 82, 87, 94, 112, 119, 148, 155, 160, 168, 186, 190, 196, 209, 218, 232, 252, 264, 300, 317, 336, 384, 401, 411, 436, 458, 523, 595, 620, 633, 660, 683, 704, 708, 733, 751, 759, 769, 781, 808, 819, 825, 849, 854, 873, 912, 925, 948, 973, 979, 990, 1001, 1019, 1020, 1053, 1086, 1126, 1146, 1162, 1189, 1202, 1209, 1214, 1225, 1244, 1260, 1292, 1327, 1346, 1350, 1365, 1398, 1438, 1454, 1455, 1463, 1464, 1466, 1470, 1471, 1500, 1541, 1608, 1681, 3024, 3029, 3052, 3064, 3078, 3082, 3086, 3111, 3121, 3137, 3142, 3144, 3144, 3171, 3171, 3182, 3235, 3246, 3289
Zero-point energy: 769.4 kJ/mol
Entropy at 298.15 K (vibrations below 60 cm^-1 counted as 60): 683.6 J/(mol K)
Rotational constants (GHz): 0.359, 0.203, 0.200

## C=CC[Si@](C)(CNO)c1c([N+](=O)[O-])cnnc1C(C)C, C12H20N4O3Si

40
C=CC[Si@](C)(CNO)c1c([N+](=O)[O-])cnnc1C(C)C
C 2.2107 -1.8801 -3.1170
C 1.0568 -2.1646 -2.5111
C 0.7431 -1.8574 -1.0811
Si -0.4440 -0.4060 -0.9398
C -1.9393 -0.6672 -2.0201
C 0.3718 1.1544 -1.6266
N -0.6320 2.1849 -1.8961
O -1.1581 2.5845 -0.6101
C -0.8858 -0.1976 0.9079
C -2.1206 -0.4944 1.4483
N -3.1421 -1.2221 0.6905
O -2.8195 -2.3164 0.2509
O -4.2442 -0.7069 0.5863
C -2.4562 -0.1695 2.7554
N -1.5822 0.3942 3.5751
N -0.3512 0.6248 3.1320
C -0.0041 0.3549 1.8711
C 1.4458 0.6664 1.5791
C 1.7041 2.1678 1.6908
C 2.3582 -0.1203 2.5192
H 3.0324 -1.4260 -2.5777
H 2.3646 -2.1051 -4.1620
H 0.2630 -2.6241 -3.0904
H 1.6597 -1.6474 -0.5251
H 0.2584 -2.7119 -0.6006
H -2.2911 -1.6962 -2.0111
H -1.6521 -0.4012 -3.0386
H -2.7711 -0.0173 -1.7478
H 0.7863 0.8642 -2.5977
H 1.1988 1.5326 -1.0207
H -0.1497 3.0195 -2.2133
H -2.1038 2.6294 -0.7718
H -3.4414 -0.3711 3.1513
H 1.6658 0.3460 0.5619
H 1.5276 2.4923 2.7150
H 1.0415 2.7345 1.0369
H 2.7377 2.3920 1.4268
H 2.1987 -1.1942 2.4192
H 2.1621 0.1597 3.5521
H 3.4013 0.0949 2.2888

Vibrational wavenumbers, cm⁻¹: 13, 34, 37, 44, 60, 63, 72, 99, 115, 125, 141, 155, 160, 175, 186, 203, 219, 236, 244, 247, 264, 276, 305, 313, 329, 338, 380, 401, 411, 432, 479, 506, 554, 587, 625, 658, 666, 693, 739, 760, 763, 777, 792, 801, 809, 825, 843, 885, 889, 922, 929, 940, 948, 953, 982, 1019, 1049, 1053, 1057, 1080, 1096, 1132, 1143, 1190, 1196, 1206, 1222, 1226, 1229, 1296, 1302, 1327, 1336, 1350, 1366, 1375, 1398, 1408, 1418, 1438, 1444, 1458, 1460, 1464, 1471, 1475, 1491, 1502, 1507, 1526, 1550, 1582, 1606, 1682, 3019, 3028, 3036, 3037, 3040, 3067, 3080, 3091, 3110, 3116, 3116, 3127, 3136, 3139, 3144, 3149, 3206, 3236, 3470, 3821
Zero-point energy: 841.5 kJ/mol
Entropy at 298.15 K (vibrations below 60 cm^-1 counted as 60): 667.0 J/(mol K)
Rotational constants (GHz): 0.346, 0.297, 0.231

## C=CCc1c(Br)cc(C(N)=O)c(Cl)c1N, C10H10BrClN2O

25
C=CCc1c(Br)cc(C(N)=O)c(Cl)c1N
C -2.4633 2.0175 0.7125
C -1.4166 2.6638 1.2239
C -0.0250 2.1033 1.3616
C 0.1604 0.7349 0.7757
C 0.1775 -0.4299 1.5358
Br -0.1015 -0.3564 3.4059
C 0.3887 -1.6808 0.9796
C 0.6081 -1.8026 -0.3885
C 0.8471 -3.2124 -0.8647
N 1.8095 -3.3951 -1.8012
O 0.2529 -4.1409 -0.3511
C 0.5598 -0.6529 -1.1754
Cl 0.7153 -0.7298 -2.9081
C 0.3187 0.6106 -0.6187
N 0.2830 1.7503 -1.4075
H -2.3794 1.0009 0.3498
H -3.4339 2.4879 0.6591
H -1.5453 3.6768 1.5883
H 0.2412 2.0866 2.4183
H 0.6802 2.7864 0.8792
H 0.3829 -2.5733 1.5855
H 2.1933 -2.6272 -2.3168
H 1.9259 -4.3273 -2.1554
H -0.3793 2.4425 -1.0940
H 0.1997 1.5670 -2.3939

Vibrational wavenumbers, cm⁻¹: 43, 50, 53, 80, 126, 132, 147, 164, 221, 257, 277, 296, 309, 327, 337, 350, 389, 412, 460, 486, 551, 557, 574, 596, 609, 615, 667, 685, 743, 781, 795, 889, 895, 932, 944, 952, 1000, 1024, 1079, 1108, 1127, 1188, 1223, 1239, 1274, 1324, 1329, 1367, 1393, 1445, 1450, 1484, 1497, 1587, 1630, 1632, 1669, 1688, 1751, 3031, 3090, 3143, 3157, 3227, 3238, 3553, 3602, 3656, 3741
Zero-point energy: 488.4 kJ/mol
Entropy at 298.15 K (vibrations below 60 cm^-1 counted as 60): 524.6 J/(mol K)
Rotational constants (GHz): 0.549, 0.305, 0.211

## C=CCc1c(C)ncnc1C(=O)O[C@H]1[C@H](C)CCN1C(F)(F)F, C15H18F3N3O2

41
C=CCc1c(C)ncnc1C(=O)O[C@H]1[C@H](C)CCN1C(F)(F)F
C 0.9684 2.8056 0.1742
C -0.3038 3.1937 0.2412
C -1.3949 2.8339 -0.7326
C -0.9419 1.9580 -1.8656
C -0.6708 2.4691 -3.1430
C -0.7954 3.9295 -3.4537
N -0.2805 1.6762 -4.1462
C -0.1319 0.3823 -3.8714
N -0.2915 -0.2051 -2.6913
C -0.6970 0.5976 -1.7034
C -0.8666 -0.0600 -0.3633
O -1.8591 0.0350 0.3185
O 0.2227 -0.7487 -0.0293
C 0.1667 -1.3774 1.2749
C -0.5914 -2.7001 1.2152
C -1.2158 -3.0063 2.5702
C 0.5191 -3.6851 0.8403
C 1.7148 -3.1852 1.6414
N 1.5153 -1.7283 1.6206
C 2.1503 -0.9743 2.5991
F 3.4453 -1.2817 2.6602
F 2.0240 0.3289 2.3566
F 1.6638 -1.1701 3.8514
H 1.3384 2.1767 -0.6245
H 1.6763 3.1033 0.9337
H -0.6205 3.8160 1.0706
H -2.1928 2.3305 -0.1862
H -1.8283 3.7519 -1.1309
H -0.3844 4.1161 -4.4406
H -1.8409 4.2397 -3.4456
H -0.2647 4.5321 -2.7174
H 0.1678 -0.2542 -4.6929
H -0.2745 -0.6610 1.9648
H -1.3673 -2.6473 0.4544
H -0.4673 -3.0033 3.3635
H -1.9716 -2.2632 2.8201
H -1.6896 -3.9867 2.5575
H 0.7361 -3.6150 -0.2247
H 0.2648 -4.7155 1.0786
H 1.6993 -3.5656 2.6656
H 2.6693 -3.4418 1.1903

Vibrational wavenumbers, cm⁻¹: 19, 26, 38, 41, 54, 61, 76, 86, 113, 121, 141, 158, 164, 184, 208, 224, 229, 258, 278, 303, 327, 342, 364, 387, 402, 431, 452, 470, 500, 522, 536, 564, 589, 610, 614, 640, 679, 699, 733, 760, 780, 828, 844, 866, 880, 914, 926, 930, 945, 956, 979, 980, 982, 995, 1020, 1024, 1036, 1046, 1058, 1062, 1078, 1137, 1146, 1164, 1169, 1189, 1208, 1226, 1230, 1239, 1264, 1291, 1306, 1318, 1324, 1329, 1335, 1354, 1366, 1369, 1389, 1405, 1408, 1418, 1424, 1446, 1456, 1474, 1483, 1494, 1495, 1502, 1506, 1513, 1542, 1601, 1614, 1691, 1773, 3037, 3041, 3044, 3060, 3071, 3097, 3100, 3110, 3111, 3118, 3120, 3124, 3131, 3148, 3158, 3160, 3194, 3240
Zero-point energy: 850.5 kJ/mol
Entropy at 298.15 K (vibrations below 60 cm^-1 counted as 60): 652.0 J/(mol K)
Rotational constants (GHz): 0.469, 0.158, 0.143

## C=CCc1c(C)ncnc1C(=O)O[C@H]1[C@@H](C)CCN1C(F)(F)F, C15H18F3N3O2

41
C=CCc1c(C)ncnc1C(=O)O[C@H]1[C@@H](C)CCN1C(F)(F)F
C -1.8474 -2.4655 -0.2266
C -2.8112 -1.6371 -0.6245
C -3.1700 -0.3235 0.0190
C -2.3771 -0.0152 1.2563
C -2.8527 -0.3245 2.5395
C -4.1769 -0.9925 2.7480
N -2.1450 -0.0397 3.6367
C -0.9533 0.5268 3.4569
N -0.3714 0.8067 2.2968
C -1.0987 0.5298 1.2097
C -0.4367 0.8568 -0.0992
O -0.9406 1.5385 -0.9574
O 0.7707 0.2965 -0.1639
C 1.5474 0.5730 -1.3534
C 2.5819 1.6620 -1.0684
C 2.1016 2.7906 -0.1758
C 3.7552 0.8509 -0.5219
C 3.7568 -0.3791 -1.4156
N 2.3188 -0.6075 -1.6344
C 1.9480 -1.3565 -2.7446
F 0.6472 -1.6395 -2.7169
F 2.6394 -2.4947 -2.7935
F 2.1708 -0.7343 -3.9297
H -1.2252 -2.2529 0.6325
H -1.6488 -3.3802 -0.7653
H -3.3978 -1.8925 -1.4997
H -4.2339 -0.3272 0.2604
H -3.0259 0.4731 -0.7110
H -4.9942 -0.3155 2.4969
H -4.2711 -1.8749 2.1159
H -4.2683 -1.2791 3.7907
H -0.3944 0.7700 4.3506
H 0.8526 0.8269 -2.1491
H 2.8674 2.0606 -2.0468
H 2.8976 3.5214 -0.0405
H 1.2435 3.3001 -0.6118
H 1.8153 2.4124 0.8050
H 4.6976 1.3922 -0.5593
H 3.5533 0.5686 0.5122
H 4.2103 -1.2531 -0.9566
H 4.2651 -0.1719 -2.3614

Vibrational wavenumbers, cm⁻¹: 16, 22, 30, 41, 54, 57, 70, 90, 109, 122, 145, 151, 157, 185, 208, 228, 248, 261, 298, 313, 327, 339, 359, 372, 397, 434, 452, 470, 498, 523, 554, 562, 584, 600, 622, 626, 645, 699, 727, 758, 773, 824, 846, 866, 881, 912, 930, 932, 942, 957, 969, 979, 980, 986, 1007, 1019, 1036, 1056, 1062, 1078, 1105, 1140, 1156, 1168, 1184, 1187, 1204, 1223, 1227, 1251, 1263, 1298, 1305, 1319, 1324, 1324, 1340, 1357, 1369, 1386, 1393, 1395, 1406, 1420, 1424, 1444, 1455, 1474, 1484, 1495, 1498, 1502, 1507, 1519, 1536, 1601, 1615, 1691, 1780, 3029, 3030, 3043, 3044, 3057, 3063, 3098, 3111, 3121, 3122, 3126, 3128, 3131, 3147, 3159, 3161, 3191, 3240
Zero-point energy: 850.3 kJ/mol
Entropy at 298.15 K (vibrations below 60 cm^-1 counted as 60): 652.2 J/(mol K)
Rotational constants (GHz): 0.443, 0.172, 0.143